Conformers, calculated (isolated molecules, atoms numbered as in the SMILES, hydrogens last, machine-learned potential, ±0.1 kcal/mol)

NC[C@@H]1C(=O)NC(=O)[C@@H]1C1CCC1

conformer	shape	relative energy (kcal/mol)
1	H14-N1-C2-C3 -81°; N1-C2-C3-C4 55°; C7-C9-C10-C11 170°	0.00
2	H14-N1-C2-C3 64°; N1-C2-C3-C4 -70°; C7-C9-C10-C11 62°; hydrogen bond N1-H···O5 2.29 Å	0.09
3	H14-N1-C2-C3 50°; N1-C2-C3-C4 -66°; C7-C9-C10-C11 68°	0.68
4	H14-N1-C2-C3 166°; N1-C2-C3-C4 -164°; C7-C9-C10-C11 164°	1.03
5	H14-N1-C2-C3 -147°; N1-C2-C3-C4 55°; C7-C9-C10-C11 67°	1.09

NC[C@@H]1C(=O)NC(=O)[C@@H]1CCO

conformer	shape	relative energy (kcal/mol)
1	H13-N1-C2-C3 -73°; N1-C2-C3-C4 45°; C7-C9-C10-C11 -33°; C9-C10-C11-O12 -47°; C10-C11-O12-H24 -48°; hydrogen bond O12-H···N1 1.86 Å	0.00
2	H13-N1-C2-C3 -82°; N1-C2-C3-C4 56°; C7-C9-C10-C11 67°; C9-C10-C11-O12 -83°; C10-C11-O12-H24 56°; hydrogen bond O12-H···O8 1.87 Å	0.37
3	H13-N1-C2-C3 50°; N1-C2-C3-C4 -65°; C7-C9-C10-C11 66°; C9-C10-C11-O12 -84°; C10-C11-O12-H24 58°; hydrogen bond O12-H···O8 1.87 Å	1.51
4	H13-N1-C2-C3 165°; N1-C2-C3-C4 57°; C7-C9-C10-C11 166°; C9-C10-C11-O12 -59°; C10-C11-O12-H24 -177°	1.97
5	H13-N1-C2-C3 166°; N1-C2-C3-C4 58°; C7-C9-C10-C11 155°; C9-C10-C11-O12 61°; C10-C11-O12-H24 86°	2.51

NC[C@@H]1C(=O)NC(=O)[C@H]1CCO

conformer	shape	relative energy (kcal/mol)
1	H13-N1-C2-C3 153°; N1-C2-C3-C4 179°; C7-C9-C10-C11 -170°; C9-C10-C11-O12 -68°; C10-C11-O12-H24 81°; hydrogen bond O12-H···N1 1.93 Å	0.00
2	H13-N1-C2-C3 161°; N1-C2-C3-C4 55°; C7-C9-C10-C11 -68°; C9-C10-C11-O12 81°; C10-C11-O12-H24 -59°; hydrogen bond O12-H···O8 1.88 Å	0.03
3	H13-N1-C2-C3 172°; N1-C2-C3-C4 -171°; C7-C9-C10-C11 -172°; C9-C10-C11-O12 56°; C10-C11-O12-H24 67°; hydrogen bond N1-H···O12 2.23 Å	1.32
4	H13-N1-C2-C3 -65°; N1-C2-C3-C4 -67°; C7-C9-C10-C11 -70°; C9-C10-C11-O12 80°; C10-C11-O12-H24 -58°; hydrogen bond O12-H···O8 1.89 Å	1.76
5	H13-N1-C2-C3 71°; N1-C2-C3-C4 -178°; C7-C9-C10-C11 72°; C9-C10-C11-O12 -46°; C10-C11-O12-H24 -56°	1.85

NC[C@@H]1C(=O)NC(=O)[C@@H]1CF

conformer	shape	relative energy (kcal/mol)
1	H12-N1-C2-C3 163°; N1-C2-C3-C4 53°; C7-C9-C10-F11 172°	0.00
2	H12-N1-C2-C3 -174°; N1-C2-C3-C4 -173°; C7-C9-C10-F11 -58°	0.45
3	H12-N1-C2-C3 -63°; N1-C2-C3-C4 -66°; C7-C9-C10-F11 -59°	1.64
4	H12-N1-C2-C3 162°; N1-C2-C3-C4 -163°; C7-C9-C10-F11 173°	1.79
5	H12-N1-C2-C3 -150°; N1-C2-C3-C4 49°; C7-C9-C10-F11 -64°	1.92

NC[C@@H]1C(=O)NC(=O)[C@H]1CF

conformer	shape	relative energy (kcal/mol)
1	H12-N1-C2-C3 160°; N1-C2-C3-C4 56°; C7-C9-C10-F11 -179°	0.00
2	H12-N1-C2-C3 -171°; N1-C2-C3-C4 -180°; C7-C9-C10-F11 66°	0.51
3	H12-N1-C2-C3 65°; N1-C2-C3-C4 -71°; C7-C9-C10-F11 -177°	1.56
4	H12-N1-C2-C3 -67°; N1-C2-C3-C4 -66°; C7-C9-C10-F11 -178°	1.78
5	H12-N1-C2-C3 -61°; N1-C2-C3-C4 56°; C7-C9-C10-F11 -178°	2.07

NC[C@@H]1C(=O)NC(=O)[C@@H]1Cc1ccccc1

conformer	shape	relative energy (kcal/mol)
1	H17-N1-C2-C3 165°; N1-C2-C3-C4 56°; C7-C9-C10-C11 170°; C9-C10-C11-C12 124°	0.00
2	H17-N1-C2-C3 66°; N1-C2-C3-C4 -70°; C7-C9-C10-C11 168°; C9-C10-C11-C12 125°; hydrogen bond N1-H···O5 2.29 Å	1.35
3	H17-N1-C2-C3 -67°; N1-C2-C3-C4 53°; C7-C9-C10-C11 168°; C9-C10-C11-C12 120°	1.43
4	H17-N1-C2-C3 66°; N1-C2-C3-C4 -74°; C7-C9-C10-C11 -58°; C9-C10-C11-C12 71°	1.49
5	H17-N1-C2-C3 65°; N1-C2-C3-C4 -74°; C7-C9-C10-C11 -55°; C9-C10-C11-C12 -109°	1.50